Computed electron affinities of radicals (isolated molecules, 298.15 K, ±0.6 kcal/mol)

| radical | anion | electron affinity (kcal/mol) |
| --- | --- | --- |
| CCc1cccc(C=CC[NH])c1 | CCc1cccc(C=CC[NH-])c1 | 27.1 |
| CCc1cccc(C=CCC[O])c1 | CCc1cccc(C=CCC[O-])c1 | 52.3 |